A relaxed molecule, computed positions (Å). Atoms in the order of the SMILES, hydrogens last

## O=C1N[C@@H](CCl)[C@H]1Cl

13
O=C1N[C@@H](CCl)[C@H]1Cl
O 1.076 2.122 1.622
C 0.766 1.135 1.022
N -0.066 0.081 1.289
C 0.109 -0.602 0.011
C -1.132 -0.661 -0.842
Cl -2.321 -1.742 -0.062
C 1.146 0.505 -0.339
Cl 0.844 1.500 -1.759
H -0.632 -0.143 2.090
H 0.551 -1.594 0.106
H -1.596 0.315 -0.938
H -0.916 -1.067 -1.825
H 2.170 0.152 -0.378